Bond dissociation enthalpy by substituent (calculated, gas phase, 298.15 K, from a machine-learned potential, ±0.6 kcal/mol)

substituent	molecule	product	bond dissociation enthalpy (kcal/mol)
acetyl	CSCC(=O)OCC(C)=O	CSCC(=O)O[CH]C(C)=O + [H]	91.4
methoxycarbonyl	COC(=O)COC(=O)CSC	COC(=O)[CH]OC(=O)CSC + [H]	94.5
methylthio	CSCOC(=O)CSC	CS[CH]OC(=O)CSC + [H]	95.6
mercapto	CSCC(=O)OCS	CSCC(=O)O[CH]S + [H]	96.7
hydroxy	CSCC(=O)OCO	CSCC(=O)O[CH]O + [H]	98.3
methoxy	COCOC(=O)CSC	CO[CH]OC(=O)CSC + [H]	98.7
isopropyl	CSCC(=O)OCC(C)C	CSCC(=O)O[CH]C(C)C + [H]	99.0
nitro	CSCC(=O)OC[N+](=O)[O-]	CSCC(=O)O[CH][N+](=O)[O-] + [H]	99.3
tert-butyl	CSCC(=O)OCC(C)(C)C	CSCC(=O)O[CH]C(C)(C)C + [H]	99.4
H	COC(=O)CSC	[CH2]OC(=O)CSC + [H]	99.5
hydroxymethyl	CSCC(=O)OCCO	CSCC(=O)O[CH]CO + [H]	99.5
methylsulfonyl	CSCC(=O)OCS(C)(=O)=O	CSCC(=O)O[CH]S(C)(=O)=O + [H]	102.2

substituent	molecule	product	bond dissociation enthalpy (kcal/mol)
carbamoyl	CC(=O)CNS(=O)(=O)c1cccc(C(N)=O)c1	CC(=O)CNS(=O)(=O)c1[c]c(C(N)=O)ccc1 + [H]	111.5
tert-butyl	CC(=O)CNS(=O)(=O)c1cccc(C(C)(C)C)c1	CC(=O)CNS(=O)(=O)c1[c]c(C(C)(C)C)ccc1 + [H]	112.8
acetamido	CC(=O)CNS(=O)(=O)c1cccc(NC(C)=O)c1	CC(=O)CNS(=O)(=O)c1[c]c(NC(C)=O)ccc1 + [H]	113.5
aminomethyl	CC(=O)CNS(=O)(=O)c1cccc(CN)c1	CC(=O)CNS(=O)(=O)c1[c]c(CN)ccc1 + [H]	114.0
mercapto	CC(=O)CNS(=O)(=O)c1cccc(S)c1	CC(=O)CNS(=O)(=O)c1[c]c(S)ccc1 + [H]	114.0
H	CC(=O)CNS(=O)(=O)c1ccccc1	CC(=O)CNS(=O)(=O)c1[c]cccc1 + [H]	114.1
methoxy	COc1cccc(S(=O)(=O)NCC(C)=O)c1	COc1[c]c(S(=O)(=O)NCC(C)=O)ccc1 + [H]	114.2
ethyl	CCc1cccc(S(=O)(=O)NCC(C)=O)c1	CCc1[c]c(S(=O)(=O)NCC(C)=O)ccc1 + [H]	114.3
methyl	CC(=O)CNS(=O)(=O)c1cccc(C)c1	CC(=O)CNS(=O)(=O)c1[c]c(C)ccc1 + [H]	114.3
trifluoromethyl	CC(=O)CNS(=O)(=O)c1cccc(C(F)(F)F)c1	CC(=O)CNS(=O)(=O)c1[c]c(C(F)(F)F)ccc1 + [H]	115.3
chloro	CC(=O)CNS(=O)(=O)c1cccc(Cl)c1	CC(=O)CNS(=O)(=O)c1[c]c(Cl)ccc1 + [H]	115.5
bromo	CC(=O)CNS(=O)(=O)c1cccc(Br)c1	CC(=O)CNS(=O)(=O)c1[c]c(Br)ccc1 + [H]	115.8

substituent	molecule	product	bond dissociation enthalpy (kcal/mol)
cyclopropyl	COC(=O)CC(C(=O)O)C1CC1	[CH2]C(=O)OC + O=C(O)[CH]C1CC1	75.7
acetyl	COC(=O)CC(C(C)=O)C(=O)O	[CH2]C(=O)OC + CC(=O)[CH]C(=O)O	78.2
acetoxy	COC(=O)CC(OC(C)=O)C(=O)O	[CH2]C(=O)OC + CC(=O)O[CH]C(=O)O	78.9
tert-butyl	COC(=O)CC(C(=O)O)C(C)(C)C	[CH2]C(=O)OC + CC(C)(C)[CH]C(=O)O	79.2
methyl	COC(=O)CC(C)C(=O)O	[CH2]C(=O)OC + C[CH]C(=O)O	79.3
H	COC(=O)CCC(=O)O	[CH2]C(=O)OC + [CH2]C(=O)O	83.6
difluoromethyl	COC(=O)CC(C(=O)O)C(F)F	[CH2]C(=O)OC + O=C(O)[CH]C(F)F	84.0
methylsulfonyl	COC(=O)CC(C(=O)O)S(C)(=O)=O	[CH2]C(=O)OC + CS(=O)(=O)[CH]C(=O)O	86.0